## Geometry (computed, gas phase, Å, at the energy minimum)

### C#CCc1c(SC)cnnc1OCC, C10H12N2OS

Rotational constants (GHz): 0.947, 0.421, 0.311

26
C#CCc1c(SC)cnnc1OCC C10H12N2OS
H 3.367 -0.088 0.326
H -3.727 -2.521 1.171
C -0.539 -0.030 -0.191
C -3.898 -1.529 1.581
N 0.351 -2.109 1.414
H -0.980 4.357 0.736
H -1.919 0.913 -1.515
H 3.168 -1.196 -1.024
H 3.722 1.810 -1.279
C -1.439 -0.725 0.592
C -0.967 3.434 0.212
N 1.234 -1.435 0.669
C -0.930 1.108 -1.096
H -0.223 1.167 -1.921
H 3.536 0.693 -2.636
C 0.802 -0.444 -0.090
H 4.913 0.531 -1.541
C 3.067 -0.156 -0.718
H -4.962 -1.308 1.547
S -3.126 -0.260 0.567
C -0.925 -1.772 1.383
C 3.854 0.779 -1.599
O 1.689 0.235 -0.833
C -0.951 2.388 -0.386
H -1.562 -2.367 2.019
H -3.558 -1.475 2.611

### C#C[C@H]1CC[C@@H](OC(C)=O)CC1, C10H14O2

Rotational constants (GHz): 2.026, 0.489, 0.477

26
C#C[C@H]1CC[C@@H](OC(C)=O)CC1 C10H14O2
C -0.627 1.387 -1.653
H 1.053 -4.680 1.199
H -1.575 0.979 -2.015
H 0.510 -0.349 -2.260
O 0.778 -1.660 -0.014
C -0.206 -0.635 -0.260
C 0.324 -2.796 0.544
C 0.342 0.246 -1.363
H -0.230 2.031 -2.436
H -2.401 0.888 0.406
C 1.257 3.546 0.396
H -1.127 -1.125 -0.584
H 1.944 -3.976 -0.175
H 2.180 -3.322 1.438
H -1.695 2.948 -0.630
C -0.469 0.156 1.008
O -0.832 -2.995 0.820
H 1.307 0.649 -1.047
H 0.481 0.559 1.368
H -1.616 1.877 1.630
C 1.446 -3.766 0.769
C 0.268 2.954 0.040
C -0.921 2.215 -0.393
C -1.440 1.297 0.724
H 2.120 4.077 0.711
H -0.872 -0.504 1.774

### C#C[C@H]1CC[C@H](OC(C)=O)CC1, C10H14O2

Rotational constants (GHz): 2.954, 0.413, 0.387

26
C#C[C@H]1CC[C@H](OC(C)=O)CC1 C10H14O2
H 0.753 3.657 -4.448
H 0.315 -3.832 3.392
H -1.443 1.436 -1.624
C -0.349 1.462 -1.641
H -0.206 -0.368 -2.783
H -1.369 -0.930 -0.652
H 0.076 1.499 1.804
C -0.277 -0.865 -0.681
C 0.066 2.325 -2.747
H 0.116 -1.873 -0.809
H -1.281 -3.235 2.876
O -0.305 -1.086 1.737
H -0.340 -2.300 4.028
C -0.269 -2.949 3.158
C 0.375 -2.212 2.023
H -1.390 1.094 0.918
C 0.202 -0.296 0.642
H 1.250 0.053 -1.899
H -0.245 3.027 -0.154
C 0.159 0.029 -1.836
C 0.137 2.017 -0.297
C 0.437 3.033 -3.650
H 1.227 2.088 -0.327
C -0.299 1.117 0.854
O 1.367 -2.565 1.436
H 1.292 -0.326 0.679

### CC(C)c1cccc(C(=O)NCF)c1, C11H14FNO

Rotational constants (GHz): 1.072, 0.371, 0.305

28
CC(C)c1cccc(C(=O)NCF)c1 C11H14FNO
H -0.873 2.434 3.078
C -0.258 -1.139 -2.296
C 0.150 -0.069 -0.034
H 1.322 -1.471 2.804
C -0.866 1.595 2.382
H 1.490 3.012 2.337
H 1.364 -3.458 1.341
C 0.553 1.065 2.190
C 0.616 -2.412 -0.372
H -0.155 0.893 -0.427
N -1.093 -0.096 -2.638
H -1.923 0.990 -4.179
C 1.475 2.161 1.657
C 1.023 -2.510 0.949
F -2.855 -0.764 -3.982
C 0.567 -0.153 1.296
H -0.982 -0.473 -4.641
C 0.167 -1.187 -0.865
C 0.997 -1.388 1.774
C -1.672 -0.037 -3.928
H 0.931 0.750 3.165
H -1.555 0.397 -1.896
H 2.494 1.794 1.540
H -1.526 0.820 2.771
H 0.636 -3.263 -1.036
H 1.133 2.517 0.685
H -1.281 1.945 1.435
O 0.121 -1.953 -3.112